Computed molecules in contact (gas phase, best geometry found, against the relaxed molecules far apart, machine-learned potential, ±0.004 eV)

pair	interaction energy (eV)
C#C[C@@](C)(N)O with chloromethane, CCl	-0.201
ClC[C@@H]1CCN1 with acetamide, CC(N)=O	-0.283
C/C=C/C=C/O with acetonitrile, CC#N	-0.284
N/C=C/CF with dimethylamine, CNC	-0.286
dimethylamine, CNC with glyoxal, O=CC=O	-0.331
O=S(=O)(O)CBr with ammonia, N	-0.729